Calculated positions (Å), displacements from the relaxed shape (Å), forces (kcal/mol/Å, ±0.2) and work on the way back, half of force times distance (kcal/mol), distorted molecules. Atoms in the order of the SMILES, hydrogens last

**CC(=O)OCBN(C)C**

atom x y z dx dy dz Fx Fy Fz work
C1 0.125 -3.812 0.176 0.000 0.000 0.000 0.6 -1.0 0.3 0.0
C2 0.100 -2.364 -0.206 0.000 0.000 0.000 2.6 0.5 0.0 0.0
O3 -0.824 -1.799 -0.743 0.000 0.000 0.000 -1.2 0.4 0.3 0.0
O4 1.241 -1.750 0.123 0.000 0.000 0.000 2.0 -5.4 -1.9 0.0
C5 1.259 -0.337 -0.201 0.000 0.000 0.000 -15.0 2.1 19.2 0.0
B6 0.056 0.412 0.614 -0.039 -0.037 0.079 44.0 57.3 -97.6 5.8
N7 -0.325 1.712 0.142 0.000 0.000 0.000 -0.5 -31.3 24.1 0.0
C8 0.179 2.437 -1.007 0.000 0.000 0.000 2.0 -5.9 2.7 0.0
C9 -1.365 2.439 0.844 0.000 0.000 0.000 -0.2 3.4 -1.7 0.0
H10 0.226 -3.900 1.257 0.000 0.000 0.000 -0.1 0.1 -0.3 0.0
H11 0.986 -4.300 -0.276 0.000 0.000 0.000 -0.5 0.3 0.2 0.0
H12 -0.792 -4.288 -0.151 0.000 0.000 0.000 -0.2 -0.1 0.0 0.0
H13 2.242 -0.006 0.134 0.000 0.000 0.000 -0.4 0.1 0.3 0.0
H14 1.226 -0.242 -1.287 0.000 0.000 0.000 -3.6 2.0 1.4 0.0
H15 -0.390 -0.024 1.517 0.000 0.000 0.000 -26.6 -23.5 51.9 0.0
H16 0.936 1.857 -1.526 0.000 0.000 0.000 0.1 0.2 0.0 0.0
H17 0.621 3.386 -0.697 0.000 0.000 0.000 -0.2 0.0 0.4 0.0
H18 -0.630 2.655 -1.706 0.000 0.000 0.000 -0.8 -0.2 -0.1 0.0
H19 -1.706 1.859 1.695 0.000 0.000 0.000 -0.5 0.3 0.4 0.0
H20 -0.991 3.404 1.196 0.000 0.000 0.000 -0.7 0.3 0.3 0.0
H21 -2.213 2.628 0.182 0.000 0.000 0.000 -0.8 0.5 0.2 0.0

Sum of the work: 5.8 kcal/mol. Energy above the relaxed shape: 5.5 kcal/mol

**CC(=O)CC(=S)Cc1ccc([N+](=O)[O-])cc1**

atom x y z dx dy dz Fx Fy Fz work
C1 3.173 -1.432 2.657 0.000 0.000 0.000 41.5 -27.9 114.2 0.0
C2 2.295 -0.903 1.800 -0.109 0.058 0.342 79.8 -38.3 -348.6 65.1
O3 2.770 -1.154 0.320 0.000 0.000 0.000 -49.9 25.6 150.8 0.0
C4 1.088 -0.237 1.741 0.000 0.000 0.000 -58.1 43.5 51.5 0.0
C5 -0.051 -1.209 1.559 0.000 0.000 0.000 -11.0 -11.1 0.0 0.0
S6 -0.866 -1.820 2.822 0.000 0.000 0.000 1.5 0.8 -0.3 0.0
C7 -0.358 -1.599 0.132 0.000 0.000 0.000 1.9 0.8 -0.6 0.0
C8 -0.834 -0.413 -0.672 0.000 0.000 0.000 0.4 0.7 0.3 0.0
C9 -2.150 0.032 -0.539 0.000 0.000 0.000 -0.2 0.7 0.1 0.0
C10 -2.603 1.130 -1.256 0.000 0.000 0.000 -0.9 -0.3 0.4 0.0
C11 -1.716 1.774 -2.105 0.000 0.000 0.000 0.4 0.1 -0.2 0.0
N12 -2.187 2.935 -2.872 0.000 0.000 0.000 0.8 0.2 0.1 0.0
O13 -1.385 3.489 -3.609 0.000 0.000 0.000 -0.2 -0.1 0.0 0.0
O14 -3.351 3.277 -2.724 0.000 0.000 0.000 -0.7 0.2 0.0 0.0
C15 -0.403 1.361 -2.258 0.000 0.000 0.000 -0.7 0.0 -0.1 0.0
C16 0.033 0.261 -1.532 0.000 0.000 0.000 1.7 -0.6 0.0 0.0
H17 4.018 -2.037 2.349 0.000 0.000 0.000 -9.0 5.3 -15.3 0.0
H18 3.520 -0.565 3.222 0.000 0.000 0.000 8.5 -3.3 17.0 0.0
H19 2.512 -1.998 3.316 0.000 0.000 0.000 9.2 -7.9 21.5 0.0
H20 0.999 0.573 1.017 0.000 0.000 0.000 11.5 -5.7 -1.1 0.0
H21 1.074 0.155 2.754 0.000 0.000 0.000 -27.6 16.3 7.3 0.0
H22 -1.112 -2.382 0.139 0.000 0.000 0.000 -0.2 0.4 0.9 0.0
H23 0.557 -1.988 -0.319 0.000 0.000 0.000 1.4 0.8 1.5 0.0
H24 -2.824 -0.486 0.131 0.000 0.000 0.000 -0.1 0.0 0.0 0.0
H25 -3.616 1.488 -1.170 0.000 0.000 0.000 0.1 -0.1 -0.1 0.0
H26 0.250 1.891 -2.933 0.000 0.000 0.000 0.2 0.1 -0.1 0.0
H27 1.057 -0.080 -1.628 0.000 0.000 0.000 -0.3 -0.1 0.8 0.0

Sum of the work: 65.1 kcal/mol. Energy above the relaxed shape: 82.8 kcal/mol

**C=CC[C@H]1CC[C@H]1C(C)(C)C**

atom x y z dx dy dz Fx Fy Fz work
C1 -1.878 3.487 -0.981 -0.043 -0.038 -0.002 43.6 15.8 55.9 1.3
C2 -0.872 3.034 -0.107 0.011 0.022 0.094 -59.4 -48.4 -108.9 6.0
C3 -0.268 1.591 -0.413 -0.006 -0.072 -0.021 27.6 104.6 148.7 5.4
C4 -0.553 0.718 0.799 -0.028 -0.050 -0.019 21.8 49.9 25.2 1.8
C5 -2.036 0.285 0.845 -0.040 0.004 -0.020 3.6 22.5 -18.2 -0.2
C6 -1.555 -1.025 0.260 -0.011 0.026 0.032 -14.8 -62.9 -37.6 1.3
C7 -0.127 -0.725 0.704 -0.010 0.011 -0.021 -7.2 -33.5 60.8 0.8
C8 1.113 -1.252 0.077 -0.019 0.030 0.049 16.3 -36.3 -81.6 2.7
C9 2.308 -0.607 0.619 -0.059 0.032 -0.037 97.7 -7.7 69.5 4.3
C10 1.188 -1.046 -1.484 0.036 0.011 0.000 -98.0 -5.7 12.5 1.8
C11 1.236 -2.798 0.232 0.066 -0.007 -0.047 -80.9 11.9 35.1 3.5
H12 -2.324 4.485 -0.784 -0.071 -0.017 0.004 6.7 -18.3 -6.1 0.1
H13 -2.213 2.980 -1.887 0.003 0.002 -0.055 5.3 -3.8 11.7 0.3
H14 -0.509 3.604 0.690 0.018 0.017 0.042 7.6 16.2 26.0 -0.8
H15 -0.640 1.284 -1.248 0.020 0.078 0.052 -51.5 -47.8 -115.0 5.4
H16 0.777 1.771 -0.478 -0.038 -0.012 0.055 24.3 -3.7 -8.3 0.7
H17 -0.148 1.226 1.761 0.017 -0.051 0.047 -15.9 -11.0 -37.6 0.7
H18 -2.265 0.190 1.874 0.078 0.050 -0.012 -18.7 -5.1 21.7 1.0
H19 -2.787 0.930 0.298 -0.066 0.046 -0.023 20.3 -19.5 14.8 1.3
H20 -1.607 -1.062 -0.866 0.008 -0.051 -0.008 -1.6 6.7 23.2 0.3
H21 -1.992 -2.009 0.595 0.020 -0.040 0.016 5.3 24.6 -3.8 0.5
H22 0.004 -1.095 1.790 0.063 -0.015 0.026 -12.8 11.8 -28.1 0.9
H23 2.446 -0.861 1.800 0.060 -0.052 0.066 -13.3 20.9 -56.6 2.8
H24 3.332 -1.098 0.222 0.052 -0.036 -0.010 -53.3 27.2 9.7 1.9
H25 2.365 0.504 0.469 -0.019 0.066 -0.016 -1.6 -24.3 4.8 0.8
H26 2.010 -1.551 -1.873 -0.012 0.006 0.042 33.5 -17.2 -15.8 0.6
H27 1.188 0.007 -1.754 -0.028 0.011 -0.007 2.5 -2.6 -3.3 0.0
H28 0.197 -1.551 -1.940 -0.068 -0.076 0.021 51.2 27.0 16.8 2.6
H29 0.295 -3.306 -0.158 0.004 -0.027 -0.014 26.7 14.2 6.0 0.2
H30 2.068 -3.311 -0.121 0.013 -0.076 0.058 38.1 -5.5 -29.3 0.4
H31 1.243 -3.027 1.297 0.047 -0.019 -0.052 -3.3 -0.1 7.8 0.3

Sum of the work: 48.7 kcal/mol. Energy above the relaxed shape: 49.7 kcal/mol